Geometry and vibrations, calculated (isolated molecules, Å, at the energy minimum)

N[C@@H](OCCCc1nncs1)[C@]1(O)CCNCN1, C10H19N5O2S:

37
N[C@@H](OCCCc1nncs1)[C@]1(O)CCNCN1
H -1.446 2.022 -0.527
H 0.950 -2.141 0.481
N -1.546 0.667 1.871
H -1.110 1.445 2.348
H 2.058 -0.769 0.453
N -2.944 0.469 -4.685
C -0.544 2.686 -3.045
C -0.683 1.337 -0.913
H 1.508 1.026 1.939
O 0.117 0.830 0.134
N -0.129 -1.507 2.873
H 3.087 -1.497 2.564
H -1.105 -0.796 0.488
S -0.405 0.531 -4.882
O 1.162 0.437 2.618
C 0.825 -2.167 3.766
H 0.984 1.378 -2.244
H -2.351 0.987 1.356
H -1.203 0.515 -1.418
H 0.260 -2.778 4.466
C 0.226 2.071 -1.875
C -1.243 1.660 -3.876
N -2.534 1.499 -3.879
H 0.747 2.861 -1.334
H 1.219 -3.728 2.565
H -1.309 3.370 -2.681
C -1.947 -0.122 -5.267
C -0.590 -0.010 1.047
H 1.419 -1.443 4.332
H -0.842 -0.996 3.379
H 3.101 -2.857 1.451
C 2.450 -2.204 2.032
C 0.495 -0.635 1.927
C 1.504 -1.439 1.110
N 1.750 -3.002 3.035
H -2.072 -0.953 -5.940
H 0.143 3.256 -3.670

Harmonic vibrations (cm^-1): 11, 16, 27, 54, 68, 103, 129, 149, 169, 190, 210, 241, 266, 309, 330, 353, 357, 360, 393, 417, 445, 466, 505, 538, 548, 572, 600, 614, 642, 654, 692, 770, 774, 800, 817, 820, 826, 842, 879, 882, 911, 951, 964, 981, 997, 1014, 1033, 1049, 1069, 1085, 1100, 1111, 1122, 1135, 1158, 1174, 1190, 1225, 1237, 1238, 1250, 1256, 1263, 1271, 1322, 1331, 1350, 1355, 1366, 1370, 1374, 1394, 1419, 1444, 1446, 1450, 1478, 1484, 1492, 1496, 1497, 1506, 1516, 1520, 1528, 1646, 2989, 3023, 3027, 3038, 3047, 3050, 3050, 3060, 3095, 3099, 3103, 3107, 3114, 3247, 3497, 3527, 3536, 3628, 3795
Zero-point energy: 822 kJ/mol
Entropy at 298.15 K (vibrations below 60 cm^-1 counted as 60): 567.0 J/(mol K)
Rotational constants (GHz): 0.804, 0.145, 0.140

C[Si](C)(CNN)[C@@](Cl)(Nc1nnc[nH]1)[C@H](Cl)C(=O)OCO, C9H18Cl2N6O3Si:

39
C[Si](C)(CNN)[C@@](Cl)(Nc1nnc[nH]1)[C@H](Cl)C(=O)OCO
Si -1.456 0.738 -0.159
H -1.572 -5.042 1.824
C 4.810 1.487 1.307
H 0.701 -3.897 1.383
H 1.451 -1.481 0.944
H 5.649 2.992 0.470
H -3.012 0.146 1.680
C -1.927 -0.444 -1.554
N -1.751 -1.928 1.066
Cl 1.613 0.316 -1.736
N -2.369 -3.130 1.398
H -0.319 2.433 -1.664
N 0.501 -1.254 0.675
N -0.196 -3.450 1.340
H -1.167 -1.233 -1.665
H 4.688 1.122 2.321
H -0.736 3.111 -0.081
H -3.706 1.296 0.525
O 5.417 2.716 1.359
H -2.851 -0.944 -1.256
C 2.767 0.559 0.647
C -1.063 2.429 -0.868
O 3.136 -0.523 1.043
O 3.495 1.664 0.721
H 5.343 0.758 0.698
C -1.429 -4.011 1.557
C 1.432 0.835 -0.030
C -2.804 1.027 1.082
N -2.461 -0.580 -3.907
H 1.266 1.905 -0.045
H -1.341 0.793 -3.066
H -2.554 1.863 1.736
H -3.452 -0.778 -3.871
C 0.238 0.133 0.622
Cl 0.269 0.887 2.340
N -2.168 0.277 -2.801
C -0.468 -2.152 1.034
H -1.983 -1.471 -3.786
H -1.989 2.830 -1.283

Harmonic vibrations (cm^-1): 17, 27, 33, 46, 60, 75, 79, 95, 100, 110, 111, 130, 135, 145, 160, 187, 190, 192, 199, 222, 235, 242, 252, 267, 287, 312, 320, 338, 346, 369, 398, 412, 453, 485, 558, 593, 642, 658, 674, 690, 705, 714, 727, 730, 760, 762, 784, 819, 819, 822, 842, 868, 882, 883, 963, 966, 970, 975, 1029, 1062, 1074, 1086, 1093, 1108, 1143, 1170, 1210, 1228, 1230, 1252, 1271, 1282, 1285, 1290, 1293, 1332, 1373, 1390, 1412, 1437, 1454, 1455, 1468, 1470, 1471, 1485, 1521, 1532, 1540, 1593, 1651, 1680, 1772, 2944, 3026, 3030, 3070, 3072, 3106, 3111, 3120, 3162, 3170, 3171, 3280, 3413, 3497, 3526, 3551, 3672, 3842
Zero-point energy: 788 kJ/mol
Entropy at 298.15 K (vibrations below 60 cm^-1 counted as 60): 706.9 J/(mol K)
Rotational constants (GHz): 0.317, 0.177, 0.148

CP(C)N1C=CCC1, C6H12NP:

20
CP(C)N1C=CCC1
N 0.341 0.236 -0.512
C -0.546 2.074 -1.542
H -0.116 -0.698 2.308
H -1.976 0.639 -2.269
C -1.118 0.124 -0.327
H 0.044 -2.473 0.474
H 1.291 -2.565 -0.790
H -1.384 0.418 0.694
H 0.878 0.771 2.425
C 0.885 -0.289 2.170
H -2.601 1.608 -0.938
C -1.705 1.130 -1.330
H -0.590 3.007 -2.077
P 1.526 -0.504 0.460
H -1.454 -0.897 -0.495
C 1.088 -2.267 0.237
H 1.717 -2.864 0.899
H 1.586 1.852 -1.154
H 1.564 -0.794 2.858
C 0.570 1.492 -1.092

Harmonic vibrations (cm^-1): 51, 94, 164, 194, 203, 214, 258, 299, 360, 458, 465, 684, 694, 710, 721, 824, 850, 862, 887, 914, 925, 947, 963, 995, 1072, 1095, 1152, 1181, 1224, 1261, 1311, 1315, 1326, 1340, 1407, 1462, 1468, 1475, 1481, 1497, 1518, 1650, 3004, 3022, 3027, 3030, 3094, 3106, 3113, 3115, 3123, 3133, 3222, 3250
Zero-point energy: 450 kJ/mol
Entropy at 298.15 K (vibrations below 60 cm^-1 counted as 60): 396.7 J/(mol K)
Rotational constants (GHz): 3.391, 1.119, 1.075

C=C[C@@H](C#N)C[SiH3], C5H9NSi:

16
C=C[C@@H](C#N)C[SiH3]
H 1.747 -0.415 0.490
H 1.450 -3.311 0.617
C -1.530 0.106 -0.246
Si 0.322 -2.381 0.817
H 1.255 2.040 0.214
H 0.082 -2.211 2.265
C -0.278 2.486 -1.143
H 0.183 3.402 -1.481
H 0.930 -0.826 -1.004
C 0.306 1.737 -0.213
H -1.225 2.206 -1.586
H -0.363 0.533 1.404
C -0.218 0.430 0.325
N -2.554 -0.155 -0.716
H -0.890 -2.927 0.184
C 0.783 -0.716 0.073

Harmonic vibrations (cm^-1): 60, 88, 124, 144, 186, 231, 297, 405, 505, 535, 571, 631, 674, 767, 800, 905, 943, 958, 962, 969, 984, 1012, 1048, 1120, 1168, 1228, 1317, 1324, 1370, 1455, 1455, 1692, 2246, 2260, 2276, 2294, 3030, 3039, 3091, 3151, 3164, 3248
Zero-point energy: 321 kJ/mol
Entropy at 298.15 K (vibrations below 60 cm^-1 counted as 60): 389.5 J/(mol K)
Rotational constants (GHz): 3.569, 1.324, 1.020

CS(=O)(=O)c1cccc(/C=C\O)c1, C9H10O3S:

23
CS(=O)(=O)c1cccc(/C=C\O)c1
C 0.521 0.605 -1.672
H 4.078 -1.574 -1.554
C 1.077 -0.089 -0.586
S -1.677 0.585 2.284
C 3.173 -0.995 -1.674
H -2.114 -1.715 2.013
H 2.652 -1.299 0.278
C 0.384 -0.074 0.630
H -1.083 1.827 -2.388
H -3.291 -0.880 3.068
H -2.290 1.848 -0.205
C -2.729 -0.828 2.138
H 0.789 -0.577 1.498
C -0.681 1.291 -1.540
C -0.818 0.610 0.743
O 2.956 -0.476 -2.915
C -1.366 1.302 -0.331
C 2.339 -0.824 -0.641
H 1.036 0.612 -2.618
O -0.728 0.313 3.323
O -2.517 1.745 2.345
H -3.397 -0.687 1.293
H 3.684 -0.719 -3.487

Harmonic vibrations (cm^-1): 30, 38, 109, 122, 175, 191, 215, 254, 273, 318, 320, 344, 414, 431, 443, 494, 520, 545, 618, 677, 703, 760, 770, 797, 820, 867, 924, 938, 949, 975, 978, 1009, 1012, 1068, 1111, 1124, 1185, 1194, 1231, 1263, 1308, 1334, 1342, 1351, 1377, 1435, 1459, 1463, 1474, 1517, 1616, 1644, 1729, 3060, 3166, 3175, 3177, 3191, 3193, 3198, 3212, 3242, 3871
Zero-point energy: 465 kJ/mol
Entropy at 298.15 K (vibrations below 60 cm^-1 counted as 60): 461.5 J/(mol K)
Rotational constants (GHz): 1.774, 0.359, 0.321

C/N=C/C=C\Cc1ccccc1, C11H13N:

25
C/N=C/C=C\Cc1ccccc1
C -0.096 1.324 0.011
C 0.991 -0.325 2.402
H -1.170 -2.305 -2.716
C -1.450 0.968 -3.533
H -1.867 -0.851 -4.595
C -0.670 -0.666 -1.429
C -0.390 0.105 2.227
C -0.863 0.821 1.197
H 3.329 -1.040 2.673
H 2.790 -2.479 3.572
H 0.969 1.121 0.119
C -1.513 -0.413 -3.673
C 2.725 -1.393 3.516
H -1.756 1.610 -4.347
C -0.995 1.528 -2.343
C -0.599 0.720 -1.281
H 3.140 -0.997 4.442
H -1.922 1.055 1.189
H -0.379 -1.305 -0.604
H -0.203 2.409 -0.048
H 1.726 -0.051 1.637
H -0.947 2.604 -2.238
N 1.333 -1.008 3.423
H -1.063 -0.203 3.017
C -1.120 -1.229 -2.616

Harmonic vibrations (cm^-1): 18, 21, 96, 115, 140, 200, 214, 269, 284, 372, 410, 448, 482, 518, 571, 620, 628, 710, 754, 762, 847, 860, 921, 936, 963, 988, 997, 1006, 1014, 1019, 1044, 1050, 1100, 1126, 1138, 1171, 1176, 1200, 1223, 1226, 1268, 1306, 1337, 1364, 1372, 1440, 1447, 1483, 1487, 1490, 1507, 1532, 1633, 1653, 1665, 1706, 2991, 3025, 3046, 3089, 3096, 3111, 3153, 3171, 3172, 3186, 3186, 3195, 3207
Zero-point energy: 556 kJ/mol
Entropy at 298.15 K (vibrations below 60 cm^-1 counted as 60): 444.7 J/(mol K)
Rotational constants (GHz): 2.361, 0.375, 0.348